**Enthalpies of homolysis, calculated (gas phase, 298.15 K, from a machine-learned potential, ±0.5 kcal/mol)**

**CC(=O)Nc1cc(O)on1**

| bond | radicals formed | enthalpy of homolysis (kcal/mol) |
| --- | --- | --- |
| C-C | [CH3] + O=[C]Nc1cc(O)on1 | 89.5 |
| C-N | C[C]=O + [NH]c1cc(O)on1 | 87.9 |
| C-N | CC([NH])=O + Oc1c[c]no1 | 115.4 |
| C-O | CC(=O)Nc1c[c]on1 + [OH] | 118.9 |
| C-H | [CH2]C(=O)Nc1cc(O)on1 + [H] | 98.1 |
| N-H | CC(=O)[N]c1cc(O)on1 + [H] | 102.4 |
| C-H | CC(=O)Nc1[c]c(O)on1 + [H] | 123.5 |
| O-H | CC(=O)Nc1cc([O])on1 + [H] | 77.1 |

**COC1CN(OC)CCO1**

| bond | radicals formed | enthalpy of homolysis (kcal/mol) |
| --- | --- | --- |
| C-O | [CH3] + CON1CCOC([O])C1 | 81.6 |
| C-O | C[O] + CON1C[CH]OCC1 | 90.0 |
| N-O | COC1C[N]CCO1 + C[O] | 54.8 |
| C-O | COC1CN([O])CCO1 + [CH3] | 54.4 |
| C-H | [CH2]OC1CN(OC)CCO1 + [H] | 96.9 |
| C-H | CO[C]1CN(OC)CCO1 + [H] | 95.6 |
| C-H | COC1[CH]N(OC)CCO1 + [H] | 97.4 |
| C-H | [CH2]ON1CCOC(OC)C1 + [H] | 96.7 |
| C-H | COC1CN(OC)[CH]CO1 + [H] | 95.9 |
| C-H | COC1CN(OC)C[CH]O1 + [H] | 97.4 |